## Reaction enthalpies from bond strengths (computed, isolated molecules, 298.15 K, bond dissociation enthalpies in kJ/mol, machine-learned potential, ±3 kJ/mol)

CN(C)CC(O)(C#N)c1ccc(Cl)cc1 + methane (C) → methanol (CO) + CN(C)CC(C#N)c1ccc(Cl)cc1
Broken: O-C in CN(C)CC(O)(C#N)c1ccc(Cl)cc1 323.6, C-H in methane (C) 438.0
Formed: O-C in methanol (CO) 384.1, C-H in CN(C)CC(C#N)c1ccc(Cl)cc1 335.3
ΔH = 761.6 - 719.4 = 42.2 kJ/mol

C=CC(=O)C=O + hydrogen peroxide (OO) → vinyl alcohol (C=CO) + O=CC(=O)O
Broken: C-C in C=CC(=O)C=O 396.1, O-O in hydrogen peroxide (OO) 209.5
Formed: C-O in vinyl alcohol (C=CO) 458.8, C-O in O=CC(=O)O 444.4
ΔH = 605.6 - 903.2 = -297.6 kJ/mol

O=C(C=CCc1ccccc1)CC1CC1 + hydrogen chloride (Cl) → O=C(C=CCc1cccc(Cl)c1)CC1CC1 + hydrogen ([H][H])
Broken: C-H in O=C(C=CCc1ccccc1)CC1CC1 471.1, Cl-H in hydrogen chloride (Cl) 431.1
Formed: C-Cl in O=C(C=CCc1cccc(Cl)c1)CC1CC1 403.5, H-H in hydrogen ([H][H]) 435.4
ΔH = 902.2 - 838.9 = 63.3 kJ/mol